Computed positions (Å), molecules relaxed and distorted. Atoms in the order of the SMILES, hydrogens last

O=N[C@H](S)Cc1ccc(F)cc1:

Relaxed:
20
positions
O 0.815 -2.560 1.504
N 0.140 -2.439 0.512
C -1.111 -1.654 0.753
S -2.448 -2.867 0.769
C -1.313 -0.698 -0.415
C -0.234 0.352 -0.459
C -0.367 1.531 0.273
C 0.638 2.491 0.276
C 1.779 2.249 -0.465
F 2.755 3.172 -0.470
C 1.949 1.093 -1.204
C 0.934 0.145 -1.193
H -1.030 -1.142 1.710
H -2.079 -3.458 1.911
H -2.294 -0.232 -0.312
H -1.317 -1.279 -1.339
H -1.269 1.707 0.844
H 0.544 3.411 0.835
H 2.857 0.946 -1.770
H 1.052 -0.768 -1.760

1.795 eV higher:
20
positions
O 0.815 -2.560 1.504
N 0.140 -2.439 0.512
C -1.111 -1.654 0.753
S -2.448 -2.867 0.769
C -1.313 -0.698 -0.415
C -0.234 0.352 -0.459
C -0.367 1.531 0.273
C 0.638 2.491 0.276
C 1.585 2.065 -0.464
F 2.755 3.172 -0.470
C 1.949 1.093 -1.204
C 0.934 0.145 -1.193
H -1.030 -1.142 1.710
H -2.079 -3.458 1.911
H -2.294 -0.232 -0.312
H -1.317 -1.279 -1.339
H -1.269 1.707 0.844
H 0.544 3.411 0.835
H 2.857 0.946 -1.770
H 1.052 -0.768 -1.760

O=[N+]([O-])/C=C\[C@H]1C[C@H]1CO:

Relaxed:
19
positions
O -3.799 0.176 -0.562
N -2.614 -0.044 -0.370
O -2.070 -1.136 -0.511
C -1.813 1.079 0.079
C -0.503 1.176 -0.156
C 0.356 0.263 -0.935
C 1.844 0.486 -0.901
C 1.270 -0.713 -0.218
C 1.186 -0.813 1.276
O 0.114 -1.645 1.675
H -2.407 1.825 0.576
H -0.041 2.068 0.253
H -0.081 -0.115 -1.847
H 2.194 1.295 -0.274
H 2.406 0.338 -1.810
H 1.390 -1.663 -0.721
H 2.094 -1.257 1.683
H 1.086 0.189 1.710
H -0.610 -1.510 1.054

9.774 eV higher:
19
positions
O -3.820 0.157 -0.546
N -2.588 -0.213 -0.340
O -2.019 -0.996 -0.454
C -1.881 1.109 0.067
C -0.486 1.194 0.059
C 0.488 0.444 -0.992
C 1.701 0.351 -0.799
C 1.173 -0.711 -0.154
C 1.165 -0.748 1.325
O 0.056 -1.657 1.678
H -2.404 1.880 0.509
H -0.163 2.086 0.089
H 0.033 -0.216 -1.751
H 2.336 1.249 -0.244
H 2.457 0.350 -1.916
H 1.453 -1.763 -0.814
H 2.123 -1.160 1.729
H 0.928 0.201 1.681
H -0.629 -1.537 0.969